Tautomers, calculated (isolated molecules, 298.15 K, from a machine-learned potential, ±0.4 kcal/mol)

{"tautomer_a": "C#CC1CCC=C1O", "tautomer_b": "C#CC1CCCC1=O", "delta_h_a_to_b_kcal_per_mol": -10.0, "delta_g_a_to_b_kcal_per_mol": -10.2, "b_at_equilibrium": ">99"}
{"tautomer_a": "C#CC1=C(O)CCC1", "tautomer_b": "C#CC1CCCC1=O", "delta_h_a_to_b_kcal_per_mol": -3.0, "delta_g_a_to_b_kcal_per_mol": -3.1, "b_at_equilibrium": ">99"}